Reaction energies (computed, isolated molecules, 298.15 K, ±0.6 kcal/mol):

reaction,type,ΔH (kcal/mol),ΔG (kcal/mol)
NCC=CC(F)C=O + NO (hydroxylamine) → NCC=CC(F)C=NO + O (water),oxime formation,-13.7,-12.2
NCC=CC(F)C=O + O (water) → NCCC(O)C(F)C=O,addition of water to the C=C bond,-13.3,-1.0
CSC=N + OO (hydrogen peroxide) → CS(=O)C=N + O (water),oxidation of the sulfur atom with hydrogen peroxide,-49.2,-47.0
CSC=N + [H][H] (hydrogen) → CSCN,hydrogenation of the C=N bond,-21.8,-12.8
CC(N)(O)[SiH3] + C (methane) → CC (ethane) + NC(O)[SiH3],exchange of groups with methane,7.1,6.0
CC(N)(O)[SiH3] → C=C(N)[SiH3] + O (water),loss of water,8.6,-2.8
C=CC(OC#N)C(C)=O + O (water) → CC(=O)C(OC#N)C(C)O,addition of water to the C=C bond,-14.0,-2.2
C=CC(OC#N)C(C)=O + O (water) → CC(=O)C(CCO)OC#N,addition of water to the C=C bond,-11.9,-0.3
Cc1nnoc1C=NO + ClCl (chlorine) → ON=Cc1onnc1CCl + Cl (hydrogen chloride),chlorination of a saturated carbon,-25.0,-24.0
COC1CCN(F)C1 + ClCl (chlorine) → COC1CN(F)CC1Cl + Cl (hydrogen chloride),chlorination of a saturated carbon,-27.9,-27.3
COC1CCN(F)C1 + ClCl (chlorine) → COC1CC(Cl)N(F)C1 + Cl (hydrogen chloride),chlorination of a saturated carbon,-29.0,-28.3
COc1cnnnc1 + ClCl (chlorine) → COc1cnnnc1Cl + Cl (hydrogen chloride),chlorination of the aromatic ring,-28.0,-27.4
COc1cnnnc1 + ClCl (chlorine) → ClCOc1cnnnc1 + Cl (hydrogen chloride),chlorination of a saturated carbon,-28.3,-27.8
FC(F)(F)C1C=CC1 + Cl (hydrogen chloride) → FC(F)(F)C1CCC1Cl,addition of hydrogen chloride to the C=C bond,-19.7,-9.0
FC(F)(F)C1C=CC1 + Br (hydrogen bromide) → FC(F)(F)C1CC(Br)C1,addition of hydrogen bromide to the C=C bond,-21.8,-11.1
OC(S)Oc1nnns1 + ClCl (chlorine) → OC(S)(Cl)Oc1nnns1 + Cl (hydrogen chloride),chlorination of a saturated carbon,-26.9,-26.1
OC(S)Oc1nnns1 → O=C(S)Oc1nnns1 + [H][H] (hydrogen),loss of hydrogen from the alcohol,7.1,-1.8
CC#CC=CC=CC=O + C#N (hydrogen cyanide) → CC#CC=CC=CC(O)C#N,addition of hydrogen cyanide to the carbonyl group,-8.6,2.2
CC#CC=CC=CC=O + [H][H] (hydrogen) → CC#CC=CCCC=O,hydrogenation of the C=C bond,-21.3,-12.6
NC(=O)CC(O)CS → NC(=O)CC=CS + O (water),loss of water,13.6,2.2
NC(=O)CC(O)CS → NC(=O)C=CCS + O (water),loss of water,13.7,1.0
ONC1CCC(F)CN1 + ClCl (chlorine) → ONC1NCC(F)CC1Cl + Cl (hydrogen chloride),chlorination of a saturated carbon,-29.2,-28.6
ONC1CCC(F)CN1 + ClCl (chlorine) → ONC1(Cl)CCC(F)CN1 + Cl (hydrogen chloride),chlorination of a saturated carbon,-36.0,-35.2